**Deprotonation enthalpies, calculated (isolated molecules, 298.15 K, machine-learned potential, ±0.4 kcal/mol)**

**OB(O)c1nnc(F)o1**

ion formed	atom	deprotonation enthalpy (kcal/mol)
[O-]B(O)c1nnc(F)o1	O	335.8

**OCCCCO**

ion formed	atom	deprotonation enthalpy (kcal/mol)
[O-]CCCCO	O	357.1